**Reaction energies (computed, isolated molecules, 298.15 K, from a machine-learned potential, ±0.7 kcal/mol)**

reaction	ΔH (kcal/mol)	ΔG (kcal/mol)	log10 K
CC(=O)Nc1ccc(C2CC=CCC2)nc1 -> C=Cc1ccc(NC(C)=O)cn1 + C=CC=C (1,3-butadiene)	37.7	23.0	-16.8
CC(=O)Nc1ccc(CCBr)nc1 -> C=Cc1ccc(NC(C)=O)cn1 + Br (hydrogen bromide)	15.4	4.4	-3.2
CC(=O)Nc1ccc(CCO)nc1 -> C=Cc1ccc(NC(C)=O)cn1 + O (water)	8.8	-2.7	2.0
C=Cc1ncc(NC(C)=O)cc1Cl + Cl (hydrogen chloride) -> C=Cc1ccc(NC(C)=O)cn1 + ClCl (chlorine)	27.8	27.3	-20.0
CC(=O)Nc1ccc(C(C)Cl)cn1 -> C=Cc1ccc(NC(C)=O)nc1 + Cl (hydrogen chloride)	13.8	2.9	-2.1
C=Cc1cnc(NC(C)=O)c([N+](=O)[O-])c1 + O (water) -> C=Cc1ccc(NC(C)=O)nc1 + O[N+](=O)[O-] (nitric acid)	23.5	21.1	-15.5
CC(=O)Nc1ccc(CCCl)cn1 -> C=Cc1ccc(NC(C)=O)nc1 + Cl (hydrogen chloride)	12.4	1.8	-1.4
C=Cc1ccc(N)nc1 + CC(=O)O (acetic acid) -> C=Cc1ccc(NC(C)=O)nc1 + O (water)	-1.6	-0.3	0.2